Calculated geometry and vibrations (gas phase, Å, at the energy minimum):

**F[C@H]1CCC=C[C@@H]1[C@H]1CO1, C8H11FO**

Frequencies (harmonic, cm-1): 80, 85, 172, 188, 238, 293, 383, 422, 443, 461, 519, 608, 697, 756, 814, 873, 884, 900, 932, 968, 1004, 1016, 1052, 1082, 1092, 1098, 1131, 1135, 1163, 1183, 1206, 1227, 1257, 1282, 1311, 1332, 1337, 1376, 1398, 1410, 1428, 1446, 1488, 1505, 1533, 1700, 3012, 3023, 3036, 3050, 3077, 3108, 3112, 3148, 3163, 3188, 3208
Zero-point energy: 466.7 kJ/mol
Entropy at 298.15 K (vibrations below 60 cm^-1 counted as 60): 388.8 J/(mol K)
Rotational constants (GHz): 2.039, 1.100, 0.793

21
F[C@H]1CCC=C[C@@H]1[C@H]1CO1 C8H11FO
F 0.470 -2.226 -1.078
C -0.171 -1.076 -0.615
C -1.431 -1.462 0.120
C -2.196 -0.205 0.522
C -1.281 0.828 1.114
C 0.049 0.778 1.014
C 0.784 -0.314 0.285
C 1.958 0.202 -0.515
C 1.987 1.548 -1.081
O 2.752 1.223 0.086
H -0.411 -0.476 -1.497
H -1.150 -2.030 1.009
H -2.039 -2.108 -0.513
H -2.979 -0.459 1.238
H -2.708 0.220 -0.346
H -1.737 1.652 1.649
H 0.661 1.543 1.472
H 1.180 -1.029 1.016
H 2.538 -0.568 -1.011
H 1.151 2.214 -0.901
H 2.574 1.742 -1.968

**F[C@H]1CCC=C[C@H]1Oc1ccccc1, C12H13FO**

Frequencies (harmonic, cm-1): 33, 59, 74, 156, 179, 215, 244, 268, 360, 392, 420, 442, 471, 508, 521, 576, 621, 662, 703, 717, 745, 765, 833, 836, 866, 902, 905, 967, 978, 991, 995, 996, 1017, 1029, 1047, 1074, 1092, 1102, 1112, 1140, 1169, 1171, 1194, 1239, 1261, 1269, 1323, 1334, 1338, 1357, 1375, 1378, 1402, 1420, 1430, 1484, 1490, 1505, 1531, 1636, 1649, 1701, 3021, 3036, 3062, 3063, 3080, 3118, 3162, 3183, 3187, 3190, 3204, 3211, 3230
Zero-point energy: 588.7 kJ/mol
Entropy at 298.15 K (vibrations below 60 cm^-1 counted as 60): 447.8 J/(mol K)
Rotational constants (GHz): 1.697, 0.398, 0.357

27
F[C@H]1CCC=C[C@H]1Oc1ccccc1 C12H13FO
F -0.794 1.153 1.730
C -0.336 -0.149 1.884
C -1.501 -1.098 2.014
C -0.966 -2.481 2.373
C 0.214 -2.855 1.525
C 0.897 -1.983 0.781
C 0.546 -0.524 0.704
O -0.139 -0.324 -0.533
C 0.155 0.778 -1.290
C 0.686 1.964 -0.793
C 0.933 3.019 -1.670
C 0.644 2.908 -3.023
C 0.100 1.720 -3.506
C -0.140 0.658 -2.648
H 0.274 -0.167 2.792
H -2.029 -1.128 1.060
H -2.188 -0.731 2.775
H -0.670 -2.504 3.427
H -1.749 -3.232 2.264
H 0.520 -3.894 1.528
H 1.724 -2.314 0.168
H 1.455 0.079 0.712
H 0.871 2.089 0.261
H 1.342 3.940 -1.278
H 0.835 3.734 -3.692
H -0.132 1.618 -4.557
H -0.551 -0.275 -3.007

**F[C@H]1CCC=C[C@@H]1c1ccccc1, C12H13F**

Frequencies (harmonic, cm-1): 43, 69, 98, 166, 208, 248, 311, 326, 381, 411, 414, 518, 556, 600, 624, 628, 714, 719, 761, 772, 850, 864, 875, 906, 935, 942, 977, 992, 996, 1008, 1013, 1020, 1051, 1073, 1090, 1101, 1132, 1165, 1173, 1200, 1209, 1219, 1268, 1273, 1326, 1344, 1361, 1367, 1374, 1388, 1409, 1436, 1480, 1486, 1492, 1530, 1631, 1651, 1706, 3037, 3038, 3049, 3073, 3078, 3104, 3154, 3166, 3175, 3179, 3188, 3196, 3207
Zero-point energy: 577.4 kJ/mol
Entropy at 298.15 K (vibrations below 60 cm^-1 counted as 60): 427.1 J/(mol K)
Rotational constants (GHz): 1.661, 0.533, 0.474

26
F[C@H]1CCC=C[C@@H]1c1ccccc1 C12H13F
F 2.449 -1.457 1.099
C 1.654 -0.570 0.366
C 1.649 -1.020 -1.076
C 1.113 -2.443 -1.195
C -0.124 -2.644 -0.371
C -0.509 -1.807 0.593
C 0.253 -0.570 0.977
C -0.477 0.712 0.624
C -1.344 0.792 -0.464
C -1.968 1.993 -0.789
C -1.732 3.132 -0.028
C -0.870 3.063 1.062
C -0.249 1.862 1.382
H 2.107 0.415 0.478
H 1.016 -0.329 -1.636
H 2.656 -0.950 -1.485
H 1.877 -3.154 -0.870
H 0.903 -2.674 -2.240
H -0.716 -3.530 -0.567
H -1.419 -2.007 1.146
H 0.397 -0.573 2.061
H -1.539 -0.094 -1.054
H -2.641 2.036 -1.634
H -2.220 4.063 -0.277
H -0.685 3.942 1.664
H 0.418 1.812 2.234

**FC[C@H]1C=CCCC1, C7H11F**

Frequencies (harmonic, cm-1): 90, 127, 202, 276, 298, 366, 457, 512, 537, 688, 734, 818, 877, 880, 932, 982, 997, 1003, 1054, 1086, 1097, 1123, 1140, 1169, 1223, 1253, 1270, 1286, 1314, 1358, 1380, 1388, 1390, 1423, 1435, 1483, 1495, 1503, 1518, 1702, 3010, 3017, 3018, 3034, 3046, 3065, 3076, 3089, 3104, 3156, 3179
Zero-point energy: 440.6 kJ/mol
Entropy at 298.15 K (vibrations below 60 cm^-1 counted as 60): 357.7 J/(mol K)
Rotational constants (GHz): 4.267, 1.330, 1.084

19
FC[C@H]1C=CCCC1 C7H11F
F 1.878 -0.059 2.684
C 1.009 0.730 1.941
C 0.854 0.172 0.543
C 0.247 -1.203 0.581
C -0.720 -1.604 -0.246
C -1.278 -0.748 -1.346
C -0.400 0.469 -1.610
C 0.010 1.126 -0.298
H 0.051 0.743 2.463
H 1.422 1.739 1.916
H 1.859 0.108 0.113
H 0.622 -1.880 1.339
H -1.131 -2.600 -0.131
H -1.382 -1.345 -2.254
H -2.289 -0.429 -1.078
H 0.500 0.157 -2.146
H -0.923 1.182 -2.248
H 0.563 2.048 -0.482
H -0.892 1.396 0.262

**FC[C@H]1C=CCC[C@@H]1S, C7H11FS**

Frequencies (harmonic, cm-1): 73, 122, 164, 202, 237, 261, 330, 347, 434, 484, 532, 549, 679, 709, 765, 846, 881, 902, 943, 970, 997, 1027, 1050, 1065, 1088, 1119, 1142, 1167, 1205, 1254, 1267, 1300, 1310, 1337, 1366, 1384, 1391, 1416, 1433, 1481, 1492, 1519, 1698, 2697, 3026, 3034, 3047, 3058, 3073, 3082, 3102, 3114, 3153, 3174
Zero-point energy: 439.6 kJ/mol
Entropy at 298.15 K (vibrations below 60 cm^-1 counted as 60): 390.1 J/(mol K)
Rotational constants (GHz): 1.679, 1.166, 0.891

20
FC[C@H]1C=CCC[C@@H]1S C7H11FS
F 2.470 0.126 1.908
C 1.082 0.188 1.880
C 0.544 -0.677 0.754
C -0.957 -0.717 0.840
C -1.764 -0.096 -0.024
C -1.272 0.716 -1.184
C 0.213 1.034 -1.067
C 1.018 -0.183 -0.616
S 0.995 -1.523 -1.849
H 0.716 -0.165 2.844
H 0.801 1.233 1.754
H 0.938 -1.684 0.913
H -1.386 -1.286 1.656
H -2.836 -0.191 0.100
H -1.847 1.640 -1.254
H -1.466 0.171 -2.113
H 0.352 1.829 -0.329
H 0.601 1.402 -2.015
H 2.075 0.074 -0.551
H -0.276 -1.892 -1.647

**FC[C@H]1CC=CCC1, C7H11F**

Frequencies (harmonic, cm-1): 101, 134, 188, 221, 366, 386, 422, 497, 522, 664, 746, 824, 888, 902, 941, 967, 990, 993, 1052, 1072, 1102, 1134, 1146, 1167, 1215, 1240, 1274, 1301, 1316, 1340, 1378, 1387, 1409, 1428, 1434, 1482, 1488, 1500, 1518, 1703, 3004, 3018, 3021, 3028, 3042, 3066, 3075, 3082, 3100, 3155, 3176
Zero-point energy: 440.2 kJ/mol
Entropy at 298.15 K (vibrations below 60 cm^-1 counted as 60): 357.6 J/(mol K)
Rotational constants (GHz): 4.165, 1.349, 1.084

19
FC[C@H]1CC=CCC1 C7H11F
F 2.840 1.010 0.881
C 2.013 -0.105 0.959
C 0.616 0.240 0.504
C 0.606 0.766 -0.927
C -0.786 0.843 -1.483
C -1.837 0.242 -0.920
C -1.735 -0.609 0.313
C -0.289 -0.984 0.615
H 2.448 -0.877 0.321
H 2.022 -0.446 1.994
H 0.225 1.020 1.165
H 1.078 1.748 -0.965
H 1.220 0.113 -1.559
H -0.930 1.423 -2.387
H -2.817 0.364 -1.365
H -2.166 -0.072 1.163
H -2.338 -1.509 0.187
H 0.046 -1.736 -0.104
H -0.214 -1.430 1.609